# Enthalpies of isomers, computed (isolated molecules, 298.15 K)

## C16H19N3O (±0.3 kcal/mol)

isomer	relative enthalpy (kcal/mol)
C[C@H](c1ccc2ncncc2n1)[C@H]1C[C@H]2CCO[C@@H]2C1	13.2
C[C@H](c1ccc2ncncc2n1)[C@H]1C[C@@H]2CCO[C@H]2C1	12.9
C[C@H](c1ccc2ncncc2n1)[C@H]1C[C@H]2CCO[C@H]2C1	1.1
C[C@H](c1ccc2ncncc2n1)[C@H]1C[C@@H]2CCO[C@@H]2C1	0.0

## C9H6F6N2O3 (±0.9 kcal/mol)

isomer	relative enthalpy (kcal/mol)
C#Cc1onc(C(F)(F)F)c1N(O)[C@H](CO)C(F)(F)F	128.0
O=C(N[C@H](O)C(F)(F)F)c1ccncc1OC(F)(F)F	0.0

## C4H2N4O2 (±0.2 kcal/mol)

isomer	relative enthalpy (kcal/mol)
C#C/C(=N/O)c1nnon1	2.7
C#C/C(=N\O)c1nnon1	0.0

## C3H5Cl2N (±0.3 kcal/mol)

isomer	relative enthalpy (kcal/mol)
ClC/C=N/CCl	6.2
C/N=C(\Cl)CCl	0.0

## C8H14O3 (±0.2 kcal/mol)

isomer	relative enthalpy (kcal/mol)
CC(C)[C@H]1C[C@@H](C(=O)O)CO1	0.0
CC(C)[C@H]1C[C@H](C(=O)O)CO1	0.0

## C18H32N2O2 (±0.3 kcal/mol)

isomer	relative enthalpy (kcal/mol)
C(=N/[C@H]1OCCC[C@H]1OC1CCCCC1)/[C@@H]1CCCNCC1	1.8
C(=N/[C@H]1OCCC[C@@H]1OC1CCCCC1)/[C@H]1CCCNCC1	0.0